## Electron affinities of radicals (computed, gas phase, 298.15 K, ±2 kJ/mol)

radical: anion, electron affinity (kJ/mol)
[CH2]S(=O)(=O)c1ccc(C2CC2)[nH]1: [CH2-]S(=O)(=O)c1ccc(C2CC2)[nH]1, 220
CS(=O)(=O)C1=CC=C(C2CC2)[N]1: CS(=O)(=O)c1ccc(C2CC2)[n-]1, 278